Computed bonds broken and formed (gas phase, 298.15 K, bond dissociation enthalpies in kJ/mol, ±2 kJ/mol)

CN(C)c1cncc(CN)c1 + Cl (hydrogen chloride) -> CN(C)c1cncc(CCl)c1 + N (ammonia); broken C-N in CN(C)c1cncc(CN)c1 308.6, Cl-H in Cl (hydrogen chloride) 431.1; formed C-Cl in CN(C)c1cncc(CCl)c1 300.5, N-H in N (ammonia) 448.6; ΔH 739.7 - 749.1 = -9.4 kJ/mol